A distorted molecule: calculated positions (Å), displacements from the relaxed shape (Å), forces (kcal/mol/Å, ±0.2) and work on the way back, half of force times distance (kcal/mol); atoms in the order of the SMILES, hydrogens last

## CCCOCO

{"atoms": ["C", "C", "C", "O", "C", "O", "H", "H", "H", "H", "H", "H", "H", "H", "H", "H"],
 "positions": [[-1.023, -1.549, 1.249], [-1.099, -0.039, 1.072], [-0.487, 0.428, -0.228], [0.895, 0.089, -0.222], [1.557, 0.477, -1.385], [1.687, 1.87, -1.509], [-1.45, -1.833, 2.109], [-1.535, -2.06, 0.434], [0.013, -1.881, 1.256], [-0.589, 0.463, 1.896], [-2.139, 0.292, 1.091], [-0.601, 1.507, -0.35], [-0.971, -0.065, -1.08], [1.007, 0.16, -2.273], [2.53, -0.012, -1.347], [2.245, 2.174, -0.79]],
 "displacements": [[0.0, 0.0, 0.0], [0.0, 0.0, 0.0], [0.0, 0.0, 0.0], [0.0, 0.0, 0.0], [0.0, 0.0, 0.0], [0.0, 0.0, 0.0], [0.038, 0.024, -0.075], [0.0, 0.0, 0.0], [0.0, 0.0, 0.0], [0.0, 0.0, 0.0], [0.0, 0.0, 0.0], [0.0, 0.0, 0.0], [0.0, 0.0, 0.0], [0.0, 0.0, 0.0], [0.0, 0.0, 0.0], [0.0, 0.0, 0.0]],
 "forces": [[35.1, 23.1, -69.2], [0.5, -0.2, -1.5], [0.2, 0.8, 0.2], [-0.1, 0.2, -0.4], [0.3, -0.2, 0.5], [0.1, 0.0, 0.1], [-36.8, -24.0, 73.9], [0.5, 0.3, -1.7], [0.6, 0.3, -1.6], [-0.1, -0.1, -0.1], [0.1, -0.1, 0.0], [0.0, -0.1, -0.1], [0.1, 0.1, 0.2], [-0.2, -0.1, -0.2], [-0.1, 0.2, 0.0], [-0.2, -0.2, -0.2]],
 "work": [[0.0], [0.0], [0.0], [0.0], [0.0], [0.0], [3.8], [0.0], [0.0], [0.0], [0.0], [0.0], [0.0], [0.0], [0.0], [0.0]]}

Sum of the work: 3.8 kcal/mol. Energy above the relaxed shape: 3.4 kcal/mol